## Calculated geometry (isolated molecules, Å, at the energy minimum)

19
C6H9N3S
H 0.704 -2.645 0.016
H -2.203 -1.808 -1.725
H -1.526 -0.244 -2.209
C -1.800 -0.870 -1.352
C 0.119 -2.330 -0.840
H 0.806 -2.131 -1.669
C 1.765 0.667 1.284
S 2.006 3.214 2.265
N -0.673 -1.163 -0.493
H -0.560 -3.129 -1.126
H 2.740 0.470 1.711
N -0.007 2.173 0.834
H 1.049 4.113 2.016
H -1.552 1.406 -0.264
N 1.175 -0.340 0.648
C 1.177 1.923 1.393
C -0.602 1.176 0.194
H -2.589 -0.369 -0.795
C -0.029 -0.111 0.111
SMILES: CN(C)c1cnc(S)cn1

21
C8H8N2O3
C 0.967 -0.608 -3.055
O -1.178 -0.621 2.894
H -1.961 -1.281 4.626
O -0.617 1.546 2.701
H 0.295 2.144 0.449
H 0.737 1.326 -3.928
C 0.026 -1.355 -0.850
H -2.385 0.410 4.233
C 1.489 0.541 -3.865
H -0.041 -2.358 -1.244
C -0.272 0.108 0.844
H 2.355 0.980 -3.372
H 1.753 0.183 -4.854
C 0.226 1.142 0.053
H -0.758 0.026 4.821
O 0.889 -1.740 -3.484
C -1.597 -0.339 4.236
C -0.703 0.433 2.241
N -0.376 -1.146 0.400
C 0.525 -0.322 -1.647
N 0.627 0.931 -1.199
SMILES: COC(=O)c1cnc(C(C)=O)cn1

23
C9H10N2O2
N -0.508 1.062 0.715
C 0.213 0.049 1.191
H 2.861 -4.720 -0.155
C -0.289 0.017 -1.410
O 1.855 -2.998 0.109
C -0.764 1.054 -0.596
H 3.539 -3.670 1.122
C -2.663 2.759 -0.326
C 0.681 -0.973 0.371
H -0.722 3.618 0.264
C -1.413 3.537 -0.561
C 2.630 -4.062 0.674
H -3.562 3.057 -0.842
H -0.501 0.016 -2.472
O 1.763 -2.094 2.163
N 0.429 -0.994 -0.940
C -1.557 2.158 -1.162
H -2.795 2.326 0.654
H 0.432 0.037 2.250
C 1.486 -2.069 0.987
H -1.723 2.102 -2.228
H 2.055 -4.585 1.433
H -1.447 4.374 -1.241
SMILES: COC(=O)c1cnc(C2CC2)cn1

20
C7H8N2O3
C -0.238 -0.589 -1.128
H -0.839 4.359 -1.066
N -0.228 -1.834 -0.643
C -0.002 -1.971 0.659
C -0.048 1.872 -0.924
O -0.051 -4.336 0.187
C -0.024 0.510 -0.307
O -0.224 2.045 -2.106
H 0.894 -3.527 1.806
H 0.405 -0.979 2.535
H -0.245 -3.857 -0.629
H -0.866 -3.483 1.873
O 0.140 2.844 -0.038
H 0.295 4.832 0.231
H -0.417 -0.457 -2.185
N 0.206 0.382 1.004
C 0.215 -0.856 1.476
C 0.123 4.161 -0.602
C -0.005 -3.375 1.205
H 0.907 4.260 -1.348
SMILES: COC(=O)c1cnc(CO)cn1